Enthalpies of isomers, computed (gas phase, 298.15 K)

C16H22N4O2S (±0.014 eV)

| isomer | relative enthalpy (eV) |
| --- | --- |
| C#C[C@H]1NC[C@H](S)[C@@H](Oc2nnco2)[C@H]1/N=C\C1CCCCC1 | 0.301 |
| C#C[C@H]1NC[C@H](S)[C@H](Oc2nnco2)[C@H]1/N=C/C1CCCCC1 | 0.263 |
| C#C[C@H]1NC[C@H](S)[C@@H](Oc2nnco2)[C@@H]1/N=C/C1CCCCC1 | 0.173 |
| C#C[C@H]1NC[C@H](S)[C@H](Oc2nnco2)[C@H]1/N=C\C1CCCCC1 | 0.000 |

C9H13N (±0.009 eV)

| isomer | relative enthalpy (eV) |
| --- | --- |
| C=C[C@H]1CCC[C@@H](C#N)C1 | 0.005 |
| C=C[C@H]1CCC[C@H](C#N)C1 | 0.000 |

C18H23N2OP (±0.04 eV)

| isomer | relative enthalpy (eV) |
| --- | --- |
| C=Cc1ccc(P(C)C)c(Nc2cc(OCC)ccc2N)c1 | 0.804 |
| CCc1cc2cncnc2cc1C(=O)[C@H]1CCC[C@H]1P(C)C | 0.000 |

C11H10N2O (±0.01 eV)

| isomer | relative enthalpy (eV) |
| --- | --- |
| C#Cc1ccc(N)c(/C=C\C(N)=O)c1 | 0.121 |
| C#Cc1ccc(N)c(/C=C/C(N)=O)c1 | 0.000 |